Calculated reaction thermochemistry (isolated molecules, 298.15 K, from a machine-learned potential, ±0.6 kcal/mol):

reaction: ΔH (kcal/mol) | ΔG (kcal/mol) | log10 K
CN(C)c1coc(N)n1 + chlorine, ClCl → CN(C)c1nc(N)oc1Cl + hydrogen chloride, Cl: -23.2 | -22.9 | 16.8
CN(C)c1coc(N)n1 + nitric acid, O[N+](=O)[O-] → CN(C)c1nc(N)oc1[N+](=O)[O-] + water, O: -26.9 | -26.0 | 19.0
CN(C)c1coc(N)n1 + chlorine, ClCl → CN(CCl)c1coc(N)n1 + hydrogen chloride, Cl: -33.7 | -33.2 | 24.3
CN(C)c1coc(O)n1 + chlorine, ClCl → CN(C)c1nc(O)oc1Cl + hydrogen chloride, Cl: -22.9 | -22.6 | 16.5
CN(C)c1coc(O)n1 + chlorine, ClCl → CN(CCl)c1coc(O)n1 + hydrogen chloride, Cl: -33.3 | -32.8 | 24.0
CN(C)c1coc(O)n1 + nitric acid, O[N+](=O)[O-] → CN(C)c1nc(O)oc1[N+](=O)[O-] + water, O: -24.8 | -23.9 | 17.5